Calculated deprotonation enthalpies (gas phase, 298.15 K, ±0.019 eV):

CN=CCS

ion formed: atom | deprotonation enthalpy (eV)
CN=CC[S-]: S | 15.139

CN=CC[N+](=O)[O-]

CN=C[CH-][N+](=O)[O-]: C | 14.607

CN=CCc1ccc(N)cc1

CN=CCc1ccc([NH-])cc1: N | 15.814